Conformers (calculated, isolated molecules, atoms numbered as in the SMILES, hydrogens last, machine-learned potential, ±0.004 eV):

C1=C[C@@H]([C@@H]2CO2)[C@@H](c2ccncc2)CC1

conformer: shape | energy above the lowest (eV)
1: C2-C3-C4-C5 31°; C3-C7-C8-C9 -76° | 0.000
2: C2-C3-C4-C5 22°; C3-C7-C8-C9 46° | 0.014
3: C2-C3-C4-C5 -92°; C3-C7-C8-C9 46° | 0.019
4: C2-C3-C4-C5 179°; C3-C7-C8-C9 109° | 0.108

C1=C[C@@H]([C@@H]2CO2)[C@H](c2ccncc2)CC1

1: C2-C3-C4-C5 -91°; C3-C7-C8-C9 155° | 0.000
2: C2-C3-C4-C5 -87°; C3-C7-C8-C9 117° | 0.010
3: C2-C3-C4-C5 31°; C3-C7-C8-C9 153° | 0.025
4: C2-C3-C4-C5 145°; C3-C7-C8-C9 -45° | 0.045
5: C2-C3-C4-C5 170°; C3-C7-C8-C9 -33° | 0.068

C1=C[C@@H]([C@H]2CO2)[C@@H](c2ccncc2)CC1

1: C2-C3-C4-C5 -141°; C3-C7-C8-C9 99° | 0.000
2: C2-C3-C4-C5 -12°; C3-C7-C8-C9 -89° | 0.002
3: C2-C3-C4-C5 -145°; C3-C7-C8-C9 -137° | 0.045